## Isomers (calculated, isolated molecules, 298.15 K, machine-learned potential, ±0.017 eV)

### C14H25F2N4OPS

isomer: enthalpy above the lowest of these (eV)
- CC[P@](C)[C@H]1[C@@H](C(F)(F)CO)[C@@H](Sc2nnn[nH]2)[C@@H](C)C[C@@H]1C: 0.228
- CC[P@](C)[C@H]1[C@H](C(F)(F)CO)[C@@H](Sc2nnn[nH]2)[C@H](C)C[C@@H]1C: 0.203
- CC[P@](C)[C@H]1[C@@H](C(F)(F)CO)[C@H](Sc2nnn[nH]2)[C@H](C)C[C@@H]1C: 0.023
- CC[P@](C)[C@H]1[C@H](C(F)(F)CO)[C@@H](Sc2nnn[nH]2)[C@@H](C)C[C@@H]1C: 0.000

### C6H10O4

- C=CCC(O)(O)OC(C)=O: 0.250
- CO[C@H]1C[C@H](CO)C(=O)O1: 0.552
- COCCC(=O)OCC=O: 1.276
- O=C(O)CCC(=O)CCO: 0.000
- CO[C@H](CC(C)=O)C(=O)O: 0.488
- COCC(=O)CC(=O)OC: 1.094